# Tautomers (calculated, gas phase, 298.15 K, from a machine-learned potential, ±3 kJ/mol)

tautomer A: tautomer B, ΔH (A to B) (kJ/mol), ΔG (A to B) (kJ/mol), B at equilibrium (%)
- N=C(O)CC=Cc1cccc(C2CC2)c1: NC(=O)CC=Cc1cccc(C2CC2)c1, -44, -46, >99
- NC(O)=CC=Cc1cccc(C2CC2)c1: NC(=O)CC=Cc1cccc(C2CC2)c1, -73, -76, >99
- O=Cc1cnc(C2CC2)[nH]1: O=Cc1c[nH]c(C2CC2)n1, 11, 10, 2
- OC=C1C=NC(C2CC2)=N1: O=Cc1c[nH]c(C2CC2)n1, -54, -55, >99
- O=CC1C=NC(C2CC2)=N1: O=Cc1c[nH]c(C2CC2)n1, -87, -85, >99
- CC(=O)OCC(O)=Nc1cccc(O)c1: CC(=O)OCC(=O)Nc1cccc(O)c1, -53, -52, >99
- CC(=O)OC=C(O)Nc1cccc(O)c1: CC(=O)OCC(=O)Nc1cccc(O)c1, -110, -107, >99
- CC(=O)OCC(=O)NC1=CC(=O)CC=C1: CC(=O)OCC(=O)Nc1cccc(O)c1, -69, -66, >99
- CC(=O)OC=C(O)NC1=CC(=O)CC=C1: CC(=O)OCC(=O)Nc1cccc(O)c1, -166, -160, >99